# Bonds broken and formed (computed, isolated molecules, 298.15 K, bond dissociation enthalpies in kJ/mol, ±2 kJ/mol)

CC(=O)OC(C=O)CN + bromine, BrBr → NBr + CC(=O)OC(C=O)CBr: ΔH 46.7 kJ/mol
  broken: N-C in CC(=O)OC(C=O)CN 364.4, Br-Br in bromine, BrBr 192.5
  formed: N-Br in NBr 217.8, C-Br in CC(=O)OC(C=O)CBr 292.4